Isomers (computed, gas phase, 298.15 K)

**C6H9BrF2O (±0.8 kJ/mol)**

isomer: ΔH relative to the lowest isomer listed (kJ/mol)
- FC(F)CC[C@@H](Br)[C@@H]1CO1: 0
- FC(F)CC[C@@H](Br)[C@H]1CO1: 4

**C12H15F2NO5S2 (±1.3 kJ/mol)**

- NS(=O)(=O)[C@@]1(S[C@H](F)CC[C@@H](O)c2cc(O)ccc2F)CO1: 0
- NS(=O)(=O)[C@@]1(S[C@H](F)CC[C@H](O)c2cc(O)ccc2F)CO1: 5
- NS(=O)(=O)[C@@]1(S[C@@H](F)CC[C@H](O)c2cc(O)ccc2F)CO1: 12
- NS(=O)(=O)[C@@]1(S[C@@H](F)CC[C@@H](O)c2cc(O)ccc2F)CO1: 14

**C8H7NO (±1.9 kJ/mol)**

- C=Cc1cc(C=O)ccn1: 0
- N#CC/C=C/c1ccco1: 44
- N#Cc1ccc(C2CC2)o1: 88
- C#CCc1ccc(C=O)[nH]1: 102
- OC=C=Cc1ccncc1: 103
- C#Cc1ccc([C@@H]2CO2)[nH]1: 211
- C#CC/N=C/c1ccco1: 217
- C#Cc1cc(C(=C)C)on1: 261

**C8H9FO (±0.8 kJ/mol)**

- C=CO[C@@H](C#CC)/C=C\F: 0
- C=CO[C@@H](C#CC)/C=C/F: 0

**C11H18N4O (±1.1 kJ/mol)**

- C1CC[C@@H]2[C@@H](C1)CC[C@H]2OCc1nnn[nH]1: 0
- C1CC[C@@H]2[C@@H](C1)CC[C@@H]2OCc1nnn[nH]1: 1
- C1CC[C@@H]2[C@H](C1)CC[C@H]2OCc1nnn[nH]1: 3
- C1CC[C@@H]2[C@H](C1)CC[C@@H]2OCc1nnn[nH]1: 4

**C15H18N8S (±1.4 kJ/mol)**

- c1cc2n[nH]nc2nc1Cn1nnc2c1[C@@H]1CCCCCN[C@@H]1S2: 0
- c1cc2n[nH]nc2nc1Cn1nnc2c1[C@@H]1CCCCCN[C@H]1S2: 0

**C11H14N2S (±1 kJ/mol)**

- c1ncc2c(n1)[C@@H]1CCSC[C@H]1CC2: 0
- c1ncc2c(n1)[C@@H]1CCSC[C@@H]1CC2: 3

**C5H12ClNO2S (±1.9 kJ/mol)**

- CC(C)CS(=O)(=O)NCCl: 0
- CS(=O)(=O)C[C@@H](CN)CCl: 17
- CC(C)CNS(=O)(=O)CCl: 21